**Tautomeric equilibria, computed (isolated molecules, 298.15 K, ±0.5 kcal/mol)**

| tautomer A | tautomer B | ΔH (A to B) (kcal/mol) | ΔG (A to B) (kcal/mol) |
| --- | --- | --- | --- |
| CC(C)COC(O)=C(O)O | CC(C)COC(=O)C(O)O | -29.1 | -29.1 |
| CC(C)COC(O)C(=O)O | CC(C)COC(=O)C(O)O | -0.5 | -0.6 |
| CC(O)=Nc1ccc(C2CC2)s1 | CC(=O)Nc1ccc(C2CC2)s1 | -9.8 | -10.2 |
| C=C(O)Nc1ccc(C2CC2)s1 | CC(=O)Nc1ccc(C2CC2)s1 | -24.3 | -24.7 |
| CC(=O)N=C1CC=C(C2CC2)S1 | CC(=O)Nc1ccc(C2CC2)s1 | -11.7 | -12.3 |
| C=C(O)N=C1CC=C(C2CC2)S1 | CC(=O)Nc1ccc(C2CC2)s1 | -29.7 | -30.4 |
| CC(=O)OCN=C(O)NCCO | CC(=O)OCNC(=O)NCCO | -14.9 | -15.7 |
| C=C(O)OCN=C(O)NCCO | CC(=O)OCNC(=O)NCCO | -42.2 | -43.4 |
| C=C(O)OCNC(=O)NCCO | CC(=O)OCNC(=O)NCCO | -27.6 | -28.4 |
| C=C(O)OCNC(O)=NCCO | CC(=O)OCNC(=O)NCCO | -40.9 | -42.2 |
| C=C1NC=C(C(F)F)O1 | Cc1ncc(C(F)F)o1 | -25.0 | -25.2 |